**Calculated conformers of OC[C@H](CCl)Cc1ccc(F)cc1 (gas phase, atoms numbered as in the SMILES, hydrogens last, machine-learned potential, ±0.4 kJ/mol)**

conformer: shape | ΔE (kJ/mol)
- 1: H14-O1-C2-C3 171°; O1-C2-C3-C4 -59°; C2-C3-C4-Cl5 -65°; C2-C3-C6-C7 -176°; C3-C6-C7-C8 -103° | 0.0
- 2: H14-O1-C2-C3 86°; O1-C2-C3-C4 -51°; C2-C3-C4-Cl5 -58°; C2-C3-C6-C7 -176°; C3-C6-C7-C8 -103° | 0.3
- 3: H14-O1-C2-C3 -168°; O1-C2-C3-C4 64°; C2-C3-C4-Cl5 65°; C2-C3-C6-C7 -58°; C3-C6-C7-C8 -78° | 1.5
- 4: H14-O1-C2-C3 -72°; O1-C2-C3-C4 -57°; C2-C3-C4-Cl5 -66°; C2-C3-C6-C7 -175°; C3-C6-C7-C8 -102° | 3.1
- 5: H14-O1-C2-C3 -180°; O1-C2-C3-C4 63°; C2-C3-C4-Cl5 169°; C2-C3-C6-C7 -62°; C3-C6-C7-C8 -75° | 3.3